**Isomers, calculated (isolated molecules, 298.15 K)**

C5H9BO3 (±0.19 kcal/mol)

isomer,enthalpy above the lowest of these (kcal/mol)
OB(O)[C@@H]1C[C@H]1[C@@H]1CO1,0.0
OB(O)[C@@H]1C[C@H]1[C@H]1CO1,0.3
OB(O)[C@@H]1C[C@@H]1[C@H]1CO1,0.9
OB(O)[C@@H]1C[C@@H]1[C@@H]1CO1,1.3

C16H26N2O2SSi (±0.3 kcal/mol)

isomer,enthalpy above the lowest of these (kcal/mol)
C[Si](C)(C)[C@@H]1CC[C@@H]2CNC[C@@]21S(=O)(=O)Nc1ccccc1,0.0
C[Si](C)(C)[C@@H]1CC[C@H]2CNC[C@]21S(=O)(=O)Nc1ccccc1,0.6
C[Si](C)(C)[C@@H]1CC[C@H]2CNC[C@@]21S(=O)(=O)Nc1ccccc1,14.7
C[Si](C)(C)[C@@H]1CC[C@@H]2CNC[C@]21S(=O)(=O)Nc1ccccc1,16.1

C12H9N5O3 (±0.3 kcal/mol)

isomer,enthalpy above the lowest of these (kcal/mol)
O/N=C/[C@@]1(NO)c2oncc2[C@H]1C#Cc1ccnnc1,0.0
O/N=C\[C@@]1(NO)c2oncc2[C@H]1C#Cc1ccnnc1,0.7
O/N=C/[C@@]1(NO)c2oncc2[C@@H]1C#Cc1ccnnc1,0.8
O/N=C\[C@@]1(NO)c2oncc2[C@@H]1C#Cc1ccnnc1,1.4

C9H10O5 (±0.6 kcal/mol)

isomer,enthalpy above the lowest of these (kcal/mol)
O=C(O)CCC(=O)[C@@H](O)c1ccco1,0.0
O=C(O)C[C@@H](O)C(=O)Cc1ccco1,0.1
O=C(O)CC(=O)C[C@@H](O)c1ccco1,3.0
CC#CCC(=O)OC(=O)CC(=O)OC,21.9